## Enthalpies of isomers, computed (gas phase, 298.15 K)

### C7H15NO (±0.008 eV)

isomer: enthalpy above the lowest of these (eV)
N[C@H]1CCC[C@@H](CO)C1: 0.000
N[C@H]1CCC[C@H](CO)C1: 0.083

### C5H8S2 (±0.014 eV)

C1C[C@H]2SC[C@H]2S1: 0.000
C1C[C@H]2SSC[C@@H]12: 0.082
CC#CCSSC: 1.102
C#CCCSSC: 1.211
C#CCSSCC: 1.246

### C11H9NO (±0.01 eV)

C=C(C#N)/C=C/Oc1ccccc1: 0.000
C=C(C#N)/C=C\Oc1ccccc1: 0.100

### C7H11F2NS (±0.009 eV)

C=C[C@H](S/C=C\CN)C(F)F: 0.000
C=C[C@H](S/C=C/CN)C(F)F: 0.014

### C2H7BN2O (±0.013 eV)

NBCC(N)=O: 0.000
NCBC(N)=O: 2.316

### C12H16N6O5 (±0.04 eV)

CC(C)(C)N(C(=O)c1c[nH]cn1)[C@H](O)OC(=O)n1cnc(O)n1: 0.000
C=C(NC(C)=O)OC(=O)[C@H]1[C@H](C=O)C[C@H]1N(CO)c1nn[nH]n1: 2.711
CN(C)[C@H]1CCC[C@H]1C(=O)C(=O)N/C(=C\c1nnon1)[N+](=O)[O-]: 6.543

### C4H7BrO2 (±0.014 eV)

O=C(Br)CCCO: 0.000
OC/C=C/OCBr: 1.266

### C16H23F3N2O3 (±0.04 eV)

CC(=O)N(C(F)(F)F)[C@]1(C(=O)NC2CC2)C[C@H]2CCCOC[C@@H]2C1: 0.000
CO[C@]1(CCO)CC[C@H](O)C[C@H]1[C@@H](C)c1cnncc1C(F)(F)F: 1.083